Conformers of CC(C)[C@H]1C[C@@H](S(C)(=O)=O)Cc2nccnc21, computed (isolated molecules, atoms numbered as in the SMILES, hydrogens last, ±0.004 eV)

conformer: shape, energy above the lowest (eV)
1: C1-C2-C4-C5 -64°; C5-C6-S7-C8 -178°, 0.000
2: C1-C2-C4-C5 61°; C5-C6-S7-C8 -66°, 0.023
3: C1-C2-C4-C5 -64°; C5-C6-S7-C8 60°, 0.032
4: C1-C2-C4-C5 -81°; C5-C6-S7-C8 -177°, 0.068
5: C1-C2-C4-C5 -81°; C5-C6-S7-C8 -65°, 0.092